# Conformers (calculated, isolated molecules, atoms numbered as in the SMILES, hydrogens last, from a machine-learned potential, ±0.4 kJ/mol)

## N#CC/C(=C/O)C1CC1

conformer	shape	relative energy (kJ/mol)
1	C2-C3-C4-C5 -121°; C4-C5-O6-H13 -1°; C3-C4-C7-C8 130°	0.00
2	C2-C3-C4-C5 -114°; C4-C5-O6-H13 -1°; C3-C4-C7-C8 -64°	1.05
3	C2-C3-C4-C5 2°; C4-C5-O6-H13 1°; C3-C4-C7-C8 60°	1.38
4	C2-C3-C4-C5 1°; C4-C5-O6-H13 179°; C3-C4-C7-C8 138°	9.79
5	C2-C3-C4-C5 0°; C4-C5-O6-H13 -179°; C3-C4-C7-C8 144°	13.41

## N#CC/C(=C\O)C1CC1

conformer	shape	relative energy (kJ/mol)
1	C2-C3-C4-C5 -121°; C4-C5-O6-H13 178°; C3-C4-C7-C8 149°	0.00
2	C2-C3-C4-C5 -1°; C4-C5-O6-H13 2°; C3-C4-C7-C8 146°; hydrogen bond O6-H···N1 2.22 Å	0.66
3	C2-C3-C4-C5 80°; C4-C5-O6-H13 -12°; C3-C4-C7-C8 77°	5.53
4	C2-C3-C4-C5 -89°; C4-C5-O6-H13 13°; C3-C4-C7-C8 147°	6.51

## N#CC/C(=C/c1ccc(C#N)cc1)C1CC1

conformer	shape	relative energy (kJ/mol)
1	C2-C3-C4-C5 -122°; C4-C5-C6-C7 -38°; C3-C4-C14-C15 66°	0.00
2	C2-C3-C4-C5 109°; C4-C5-C6-C7 -38°; C3-C4-C14-C15 70°	2.30

## N#CCC=C(C1CC1)C1CC1

conformer	shape	relative energy (kJ/mol)
1	C2-C3-C4-C5 84°; C4-C5-C6-C7 -170°; C4-C5-C9-C10 -26°	0.00
2	C2-C3-C4-C5 110°; C4-C5-C6-C7 -47°; C4-C5-C9-C10 -22°	0.10
3	C2-C3-C4-C5 -96°; C4-C5-C6-C7 96°; C4-C5-C9-C10 -117°	0.21
4	C2-C3-C4-C5 -111°; C4-C5-C6-C7 -12°; C4-C5-C9-C10 131°	1.38
5	C2-C3-C4-C5 116°; C4-C5-C6-C7 -15°; C4-C5-C9-C10 144°	3.18

## N#CC/C=C(/CC(=O)O)C1CC1

conformer	shape	relative energy (kJ/mol)
1	C2-C3-C4-C5 -110°; C4-C5-C6-C7 115°; C5-C6-C7-O8 -7°; C6-C7-O9-H18 179°; C4-C5-C10-C11 50°	0.00
2	C2-C3-C4-C5 -133°; C4-C5-C6-C7 -116°; C5-C6-C7-O8 5°; C6-C7-O9-H18 -179°; C4-C5-C10-C11 -52°	3.48
3	C2-C3-C4-C5 120°; C4-C5-C6-C7 98°; C5-C6-C7-O8 -6°; C6-C7-O9-H18 178°; C4-C5-C10-C11 -55°	6.05

## N#CC/C=C(\CC(=O)O)C1CC1

conformer	shape	relative energy (kJ/mol)
1	C2-C3-C4-C5 -73°; C4-C5-C6-C7 -85°; C5-C6-C7-O8 30°; C6-C7-O9-H18 -177°; C4-C5-C10-C11 27°	0.00
2	C2-C3-C4-C5 119°; C4-C5-C6-C7 94°; C5-C6-C7-O8 90°; C6-C7-O9-H18 177°; C4-C5-C10-C11 23°	1.24
3	C2-C3-C4-C5 111°; C4-C5-C6-C7 -86°; C5-C6-C7-O8 -96°; C6-C7-O9-H18 -175°; C4-C5-C10-C11 24°	1.60
4	C2-C3-C4-C5 -111°; C4-C5-C6-C7 86°; C5-C6-C7-O8 89°; C6-C7-O9-H18 174°; C4-C5-C10-C11 24°	1.79
5	C2-C3-C4-C5 124°; C4-C5-C6-C7 -76°; C5-C6-C7-O8 104°; C6-C7-O9-H18 176°; C4-C5-C10-C11 -97°	2.85